**Conformers (computed, isolated molecules, atoms numbered as in the SMILES, hydrogens last, machine-learned potential, ±0.1 kcal/mol)**

CC(=O)Oc1ccc(CF)s1

conformer: shape | relative energy (kcal/mol)
1: C1-C2-O4-C5 -180°; C2-O4-C5-C6 -6°; C7-C8-C9-F10 -105° | 0.00
2: C1-C2-O4-C5 -180°; C2-O4-C5-C6 0°; C7-C8-C9-F10 -1° | 1.79
3: C1-C2-O4-C5 1°; C2-O4-C5-C6 -91°; C7-C8-C9-F10 105° | 3.29
4: C1-C2-O4-C5 0°; C2-O4-C5-C6 90°; C7-C8-C9-F10 8° | 5.00

CC(=O)Oc1ccc(N(C)C)s1

1: C1-C2-O4-C5 177°; C2-O4-C5-C6 60°; C7-C8-N9-C10 -8° | 0.00
2: C1-C2-O4-C5 -179°; C2-O4-C5-C6 20°; C7-C8-N9-C10 143° | 0.05
3: C1-C2-O4-C5 -2°; C2-O4-C5-C6 95°; C7-C8-N9-C10 12° | 2.43
4: C1-C2-O4-C5 1°; C2-O4-C5-C6 -89°; C7-C8-N9-C10 148° | 2.54

CC(=O)Oc1ccc(P(C)C)s1

1: C1-C2-O4-C5 180°; C2-O4-C5-C6 0°; C7-C8-P9-C10 128° | 0.00
2: C1-C2-O4-C5 179°; C2-O4-C5-C6 36°; C7-C8-P9-C10 -128° | 0.09
3: C1-C2-O4-C5 177°; C2-O4-C5-C6 66°; C7-C8-P9-C10 125° | 0.22
4: C1-C2-O4-C5 -180°; C2-O4-C5-C6 -1°; C7-C8-P9-C10 -51° | 1.51
5: C1-C2-O4-C5 -178°; C2-O4-C5-C6 -24°; C7-C8-P9-C10 -5° | 1.53